Bond dissociation enthalpies (computed, gas phase, 298.15 K, ±0.019 eV):

N#CCNCCN:

bond	radicals formed	bond dissociation enthalpy (eV)
C-C	[C]#N + [CH2]NCCN	4.824
C-N	[CH2]C#N + [NH]CCN	3.233
C-N	N#CC[NH] + [CH2]CN	3.761
C-C	[CH2]NCC#N + [CH2]N	3.362
C-N	[CH2]CNCC#N + [NH2]	3.746
C-H	N#C[CH]NCCN + [H]	3.513
N-H	N#CC[N]CCN + [H]	4.182
C-H	N#CCN[CH]CN + [H]	3.970
C-H	N#CCNC[CH]N + [H]	3.935
N-H	N#CCNCC[NH] + [H]	4.302

N#CCNCCO:

bond	radicals formed	bond dissociation enthalpy (eV)
C-C	[C]#N + [CH2]NCCO	4.840
C-N	[CH2]C#N + [NH]CCO	3.236
C-N	N#CC[NH] + [CH2]CO	3.784
C-C	[CH2]NCC#N + [CH2]O	3.573
C-O	[CH2]CNCC#N + [OH]	4.143
C-H	N#C[CH]NCCO + [H]	3.603
N-H	N#CC[N]CCO + [H]	4.210
C-H	N#CCN[CH]CO + [H]	4.076
C-H	N#CCNC[CH]O + [H]	4.054
O-H	N#CCNCC[O] + [H]	4.601